**Computed torsional energies (gas phase, the rest relaxed at each angle, atoms numbered as in the SMILES, hydrogens last, machine-learned potential, ±0.1 kcal/mol)**

CS[C@@H]1CCN1

C1-S2-C3-C4 angle (degrees)	torsional energy (kcal/mol)
0	3.6
30	1.6
60	1.1
90	4.2
120	3.9
150	1.2
180	0.0
210	1.6
240	2.2
270	1.0
300	1.7
330	3.9

CBc1ccc(C(F)(F)F)cc1

C5-C6-C7-F8 angle (degrees)	torsional energy (kcal/mol)
0	0.0
30	0.0
60	0.0
90	0.0
120	0.0
150	0.0
180	0.0
210	0.0
240	0.0
270	0.0
300	0.0
330	0.0

C=C(/C=C/F)c1ccco1

C1-C2-C6-C7 angle (degrees)	torsional energy (kcal/mol)
0	1.7
30	1.6
60	3.2
90	5.5
120	3.7
150	0.7
180	0.0
210	0.7
240	3.7
270	5.5
300	3.2
330	1.6

C[SiH2]c1ccc(C(F)(F)F)cc1

C1-Si2-C3-C4 angle (degrees)	torsional energy (kcal/mol)
0	0.1
30	0.1
60	0.0
90	0.0
120	0.0
150	0.1
180	0.1
210	0.1
240	0.0
270	0.0
300	0.0
330	0.1